Bond dissociation enthalpy by substituent, computed (gas phase, 298.15 K, machine-learned potential, ±0.02 eV)

substituent,molecule,product,bond dissociation enthalpy (eV)
cyano,CCCC(O)(C#N)OC,CCC[C](O)C#N + C[O],3.412
mercapto,CCCC(O)(S)OC,CCC[C](O)S + C[O],3.697
bromo,CCCC(O)(Br)OC,CCC[C](O)Br + C[O],3.905
H,CCCC(O)OC,CCC[CH]O + C[O],3.949
silyl,CCCC(O)([SiH3])OC,CCC[C](O)[SiH3] + C[O],3.512

substituent,molecule,product,bond dissociation enthalpy (eV)
2-thienyl,O=C(Cc1cccs1)CC1CC1,O=C([CH]c1cccs1)CC1CC1 + [H],3.491
phenyl,O=C(Cc1ccccc1)CC1CC1,O=C([CH]c1ccccc1)CC1CC1 + [H],3.672
dimethylamino,CN(C)CC(=O)CC1CC1,CN(C)[CH]C(=O)CC1CC1 + [H],3.408
propynyl,CC#CCC(=O)CC1CC1,CC#C[CH]C(=O)CC1CC1 + [H],3.598
methoxycarbonyl,COC(=O)CC(=O)CC1CC1,COC(=O)[CH]C(=O)CC1CC1 + [H],4.026

substituent,molecule,product,bond dissociation enthalpy (eV)
phenyl,CS(=O)(=O)CC(CC=O)c1ccccc1,[CH2]S(C)(=O)=O + O=CC[CH]c1ccccc1,3.513
methyl,CC(CC=O)CS(C)(=O)=O,C[CH]CC=O + [CH2]S(C)(=O)=O,3.998
H,CS(=O)(=O)CCCC=O,[CH2]S(C)(=O)=O + [CH2]CC=O,4.059
aminomethyl,CS(=O)(=O)CC(CN)CC=O,[CH2]S(C)(=O)=O + NC[CH]CC=O,4.057
dimethylphosphino,CP(C)C(CC=O)CS(C)(=O)=O,CP(C)[CH]CC=O + [CH2]S(C)(=O)=O,3.799